# Heats of reaction, computed (gas phase, 298.15 K, ±2 kJ/mol)

reaction: reaction enthalpy (kJ/mol)
N=CC=C[SiH3] + C=CC=C → N=CC1CC=CCC1[SiH3]: -142.5
N=CC=C[SiH3] + O → N=CCC(O)[SiH3]: -14.1
N=CC=C[SiH3] + Cl → N=CC(Cl)C[SiH3]: -46.5
N=CC=C[SiH3] + Br → N=CC(Br)C[SiH3]: -55.7
N=CC=C[SiH3] + BrBr → N=CC(Br)C([SiH3])Br: -94.9
N=CC=C[SiH3] + O → N=CC(O)C[SiH3]: -40.5
N=CC=C[SiH3] + C → C=N + CC=C[SiH3]: 42.2
N=CC=C[SiH3] + [H][H] → NCC=C[SiH3]: -84.4
CC(CO)CCS + ClCl → CC(CO)C(Cl)CS + Cl: -134.4
CC(CO)CCS + C → CCCCS + CCO: 15.9
CC(CO)CCS + ClCl → OCC(CCl)CCS + Cl: -119.7
CC(CO)CCS + C → CCC(C)CO + CS: 16.2
CC(CO)CCS → CC(C=O)CCS + [H][H]: 67.1
CC(CO)CCS → C=C(C)CCS + O: 23.7
NC(CF)CCl + C → CC(N)CF + CCl: 15.7
NC(CF)CCl + O → NC(CO)CF + Cl: 17.9
NC(CF)CCl → C=C(N)CF + Cl: 39.2
NC(CF)CCl + ClCl → NC(CCl)C(F)Cl + Cl: -132.0
NC(CF)CCl + C → CC(N)CCl + CF: 20.4
NC(CF)CCl + ClCl → NC(Cl)(CF)CCl + Cl: -138.0
CCc1ccccn1 + ClCl → ClCCc1ccccn1 + Cl: -122.1
CCc1ccccn1 + ClCl → CCc1cccc(Cl)n1 + Cl: -130.5
CCc1ccccn1 + ClCl → CCc1ncccc1Cl + Cl: -120.6
CCc1ccccn1 + O[N+](=O)[O-] → CCc1cc([N+](=O)[O-])ccn1 + O: -120.1
CCc1ccccn1 + O[N+](=O)[O-] → CCc1cccc([N+](=O)[O-])n1 + O: -122.9
CCc1ccccn1 + ClCl → CC(Cl)c1ccccn1 + Cl: -125.5
CC(C)(N)CC1CC1 + [H][H] → CC(C)CC(C)(C)N: -147.3
CC(C)(N)CC1CC1 + C → CC + CC(N)CC1CC1: 22.7
CC(C)(N)CC1CC1 + [H][H] → CCCCC(C)(C)N: -148.2
CC(C)(N)CC1CC1 + ClCl → CC(N)(CCl)CC1CC1 + Cl: -124.5
CC(C)(N)CC1CC1 + C → CC(C)N + CCC1CC1: 24.1
CC(C)(N)CC1CC1 + ClCl → CC(C)(N)C(Cl)C1CC1 + Cl: -132.9
O=C(O)OCCCO + ClCl → O=C(O)OCCC(O)Cl + Cl: -134.0
O=C(O)OCCCO → C=CCOC(=O)O + O: 48.1
O=C(O)OCCCO + CO → COC(=O)OCCCO + O: -24.7
O=C(O)OCCCO + C → CCCO + COC(=O)O: 30.0
O=C(O)OCCCO + O → O=C(O)O + OCCCO: 19.6
O=C(O)OCCCO + CN → CNC(=O)OCCCO + O: -31.4
O=C(O)OCCCO → O=CCCOC(=O)O + [H][H]: 79.4
O=C(O)OCCCO + ClCl → O=C(O)OC(Cl)CCO + Cl: -119.1
CC(C)C1CCN(S)C1 + ClCl → CC(C)C1CC(Cl)N(S)C1 + Cl: -143.2
CC(C)C1CCN(S)C1 + C → CC + CCC1CCN(S)C1: 18.2
CC(C)C1CCN(S)C1 + ClCl → CC(C)C1CCN(S)C1Cl + Cl: -151.1
CC(=O)N=CCC(=O)O + CN → CNC(=O)CC=NC(C)=O + O: -40.8
CC(=O)N=CCC(=O)O + ClCl → O=C(O)CC=NC(=O)CCl + Cl: -99.6
CC(=O)N=CCC(=O)O + [H][H] → CC(=O)NCCC(=O)O: -151.7
CC(=O)N=CCC(=O)O → CC=NC(C)=O + O=C=O: -37.9
CC(=O)N=CCC(=O)O + ClCl → CC(=O)N=CC(Cl)C(=O)O + Cl: -95.8
CC(=O)N=CCC(=O)O + C → CCC=NC(C)=O + O=CO: 30.6
CC(=O)N=CCC(=O)O + CO → COC(=O)CC=NC(C)=O + O: -21.5
CC(C=O)CCBr + CN → CN=CC(C)CCBr + O: -22.0
CC(C=O)CCBr → C=CC(C)C=O + Br: 74.7
CC(C=O)CCBr + O → CC(CCBr)C(O)O: -26.4
CC(C=O)CCBr + NO → CC(C=NO)CCBr + O: -51.4
CC(C=O)CCBr + C#N → CC(CCBr)C(O)C#N: -51.1
CC(C=O)CCBr + OO → CC(CCBr)C(=O)O + O: -370.5
CC(C=O)CCBr + ClCl → CC(C=O)CC(Cl)Br + Cl: -111.4
CC(C=O)CCBr + C → CC(C)C=O + CCBr: 13.2
C=CC(CF)CCCO + Cl → OCCCC(CF)CCCl: -58.1
C=CC(CF)CCCO + Br → OCCCC(CF)CCBr: -71.6
C=CC(CF)CCCO + Br → CC(Br)C(CF)CCCO: -74.4
C=CC(CF)CCCO → C=CC(CF)CCC=O + [H][H]: 64.8
C=CC(CF)CCCO + C=CC=C → OCCCC(CF)C1CC=CCC1: -156.8
C=CC(CF)CCCO + C → C=CC + OCCCCCF: 14.6
C=CC(CF)CCCO → C=CCC(C=C)CF + O: 35.8
C=CC(CF)CCCO + O → CC(O)C(CF)CCCO: -48.5
CC(C)(Cl)CC(=O)O → CC(C)(C)Cl + O=C=O: -35.2
CC(C)(Cl)CC(=O)O → CC(C)=CC(=O)O + Cl: 57.9
CC(C)(Cl)CC(=O)O → C=C(C)CC(=O)O + Cl: 72.2
CC(C)(Cl)CC(=O)O + ClCl → CC(Cl)(CCl)CC(=O)O + Cl: -113.7
CC(C)(Cl)CC(=O)O + CN → CNC(=O)CC(C)(C)Cl + O: -30.8
CC(C)(Cl)CC(=O)O + CO → COC(=O)CC(C)(C)Cl + O: -21.0
CC(C)(Cl)CC(=O)O + ClCl → CC(C)(Cl)C(Cl)C(=O)O + Cl: -100.9
CC(C)(Cl)CC(=O)O + O → CC(C)(O)CC(=O)O + Cl: 6.6
NCc1ccoc1N + O[N+](=O)[O-] → NCc1cc([N+](=O)[O-])oc1N + O: -121.3
NCc1ccoc1N + ClCl → NCc1c(Cl)coc1N + Cl: -115.4
NCc1ccoc1N + O[N+](=O)[O-] → NCc1c([N+](=O)[O-])coc1N + O: -120.5
NCc1ccoc1N + ClCl → Nc1occc1C(N)Cl + Cl: -145.9
NCc1ccoc1N + C → CN + Cc1ccoc1N: 27.9
NCc1ccoc1N + ClCl → NCc1cc(Cl)oc1N + Cl: -110.5